Computed positions (Å) and forces (eV/Å, ±0.009), distorted molecules. Atoms in the order of the SMILES, hydrogens last

## O/N=C/C=C\CCl

Energy above the relaxed shape: 6.226 eV

atom x y z Fx Fy Fz
O1 0.890 -2.195 -2.024 7.563 1.345 0.358
N2 -0.175 -1.793 -1.579 -8.188 7.082 7.265
C3 -0.070 -0.715 -0.595 10.723 -8.511 -7.521
C4 -0.990 -0.190 0.160 -7.932 -9.041 -9.092
C5 -0.917 0.775 0.802 2.296 16.945 14.170
C6 0.531 1.422 1.447 -2.394 -0.349 0.000
Cl7 0.734 3.133 0.877 -0.002 -1.117 0.173
H8 0.587 -2.843 -2.541 -0.716 -4.139 -3.612
H9 1.351 -0.680 -0.554 -4.252 0.681 0.549
H10 -2.024 -0.281 -0.420 1.514 -0.597 1.607
H11 -1.719 1.484 1.323 1.182 -2.061 -1.742
H12 0.765 1.408 2.539 -1.573 0.373 -0.479
H13 1.285 0.766 1.177 1.779 -0.612 -1.675

## CN(/C=C/c1ccc(Cl)cc1)CC1CC1

Energy above the relaxed shape: 11.905 eV

atom x y z Fx Fy Fz
C1 0.471 1.019 2.371 4.536 -3.604 -4.690
N2 -0.267 -0.212 1.514 -8.634 11.573 23.343
C3 -0.008 -0.619 0.513 11.677 -4.044 -19.252
C4 1.228 -0.218 -0.153 -2.631 -3.761 -1.985
C5 1.672 -0.903 -1.482 1.357 7.646 2.720
C6 2.511 -0.020 -2.305 -3.974 -7.976 0.222
C7 2.991 -0.664 -3.413 3.040 5.023 -1.242
C8 2.496 -1.728 -3.944 -5.691 -6.668 3.537
Cl9 3.104 -2.580 -5.171 1.726 -1.328 -3.429
C10 1.483 -2.697 -3.071 5.276 12.068 0.881
C11 1.251 -2.097 -1.857 -1.819 -4.176 -2.173
C12 -1.783 0.034 1.800 5.944 -12.057 4.048
C13 -2.294 1.132 1.408 -4.343 8.852 -9.823
C14 -3.700 1.447 1.626 -0.609 6.868 -5.807
C15 -2.562 2.497 1.991 1.301 -0.271 0.523
H16 0.516 1.891 1.700 -0.400 -0.268 0.320
H17 1.601 0.510 2.205 -2.589 1.696 1.044
H18 0.339 1.270 3.404 -1.115 -0.766 0.330
H19 -0.660 -1.264 0.081 -1.775 -1.989 -1.696
H20 1.814 0.531 0.293 0.647 0.698 0.108
H21 2.912 0.710 -1.831 2.496 5.101 2.359
H22 3.776 -0.174 -4.024 -0.324 -0.181 0.474
H23 1.341 -3.535 -3.454 -1.793 -7.274 -2.840
H24 0.596 -2.660 -1.262 -0.674 -0.577 1.474
H25 -2.174 -1.057 1.718 -0.387 1.900 -1.465
H26 -1.788 -0.050 2.815 0.059 0.320 3.545
H27 -2.096 1.329 0.312 0.012 -0.468 0.795
H28 -4.688 2.039 0.905 3.574 -2.437 1.625
H29 -4.083 1.141 2.431 -3.138 -2.769 6.094
H30 -2.112 2.404 3.036 -1.238 1.234 -1.156
H31 -2.342 3.426 1.266 -0.510 -2.368 2.115

## CC(=O)[C@@H]1CC[C@H](C(F)F)C1=O

Energy above the relaxed shape: 0.348 eV

atom x y z Fx Fy Fz
C1 0.514 -2.665 1.133 0.032 0.024 0.011
C2 0.652 -1.727 -0.032 0.000 -0.010 0.025
O3 1.677 -1.595 -0.656 -0.009 0.004 0.004
C4 -0.606 -0.933 -0.408 0.012 0.064 -0.044
C5 -0.448 -0.160 -1.713 0.039 -0.026 -0.080
C6 0.190 1.174 -1.296 -0.259 -0.260 -0.247
C7 -0.506 1.511 0.020 0.176 -0.401 -1.305
C8 0.320 2.357 0.888 -2.809 0.714 5.252
F9 0.493 3.594 0.438 0.583 0.718 -1.086
F10 1.486 1.812 1.225 1.173 -0.420 -0.603
C11 -0.827 0.155 0.645 0.081 -0.020 0.193
O12 -1.189 -0.017 1.781 -0.001 -0.002 -0.066
H13 -0.116 -3.504 0.834 -0.014 -0.018 -0.008
H14 1.492 -3.031 1.428 -0.018 0.001 -0.002
H15 0.014 -2.166 1.963 0.004 -0.004 -0.006
H16 -1.454 -1.617 -0.375 -0.014 -0.011 0.003
H17 -1.430 0.013 -2.157 0.015 0.007 0.006
H18 0.169 -0.698 -2.427 -0.016 -0.016 -0.003
H19 1.253 1.025 -1.121 0.022 -0.009 0.005
H20 0.067 1.953 -2.044 0.005 -0.006 -0.011
H21 -1.465 2.006 -0.161 0.090 0.072 0.075
H22 -0.234 2.501 1.939 0.908 -0.402 -2.114

## C=C[C@@H](S/C=C\C1CCC1)C(C)C

Energy above the relaxed shape: 1.200 eV

atom x y z Fx Fy Fz
C1 -3.200 0.822 -1.623 0.001 -0.016 -0.012
C2 -1.924 1.083 -1.908 0.059 -0.015 -0.010
C3 -0.896 1.457 -0.893 0.107 0.037 0.000
S4 0.335 0.105 -0.761 0.009 0.795 -0.591
C5 -0.682 -1.194 -0.174 -0.913 4.266 -3.083
C6 -0.107 -2.021 0.573 -4.590 -8.235 3.574
C7 1.116 -2.316 1.189 2.854 0.934 0.461
C8 1.999 -3.517 0.749 -0.085 0.011 -0.066
C9 2.524 -3.603 2.197 -0.017 0.086 -0.034
C10 1.265 -2.831 2.643 -0.238 -0.005 -0.048
C11 -0.156 2.753 -1.253 -0.024 0.027 -0.001
C12 -1.155 3.890 -1.439 0.020 0.017 -0.020
C13 0.872 3.136 -0.194 -0.012 -0.014 0.011
H14 -3.570 0.888 -0.608 -0.012 0.005 0.024
H15 -3.903 0.543 -2.394 -0.008 -0.001 -0.005
H16 -1.567 1.005 -2.930 -0.012 0.004 0.024
H17 -1.364 1.573 0.089 -0.011 0.012 -0.001
H18 -1.699 -1.193 -0.550 0.094 -0.288 0.214
H19 -0.952 -2.971 0.860 2.160 2.336 -0.703
H20 1.674 -1.388 1.063 0.790 -0.014 0.316
H21 1.375 -4.377 0.505 -0.043 0.002 0.005
H22 2.709 -3.349 -0.058 -0.010 0.018 0.007
H23 2.694 -4.591 2.620 -0.037 0.021 -0.017
H24 3.422 -3.001 2.326 -0.022 -0.014 -0.008
H25 0.452 -3.515 2.887 -0.038 -0.010 -0.026
H26 1.359 -2.091 3.434 0.002 0.022 -0.021
H27 0.362 2.582 -2.203 -0.012 0.001 0.013
H28 -0.633 4.812 -1.695 -0.006 0.002 0.007
H29 -1.877 3.676 -2.224 -0.006 -0.004 -0.003
H30 -1.708 4.062 -0.514 -0.006 0.006 0.009
H31 1.339 4.086 -0.450 0.007 0.011 -0.007
H32 1.654 2.387 -0.088 -0.002 0.000 0.001
H33 0.386 3.253 0.778 0.002 0.002 -0.010

## NCC=C=CC[C@@H]1CO1

Energy above the relaxed shape: 1.556 eV

atom x y z Fx Fy Fz
N1 -1.828 -1.082 1.618 -0.084 -5.073 4.751
C2 -0.414 -1.529 1.909 -1.461 4.064 3.715
C3 0.239 -1.879 0.711 0.773 -1.776 -2.977
C4 1.145 -1.120 0.147 0.336 1.462 -0.665
C5 1.884 -0.132 -0.367 2.813 -4.337 1.787
C6 1.462 0.892 -1.241 -2.699 4.023 -1.125
C7 -0.075 0.958 -1.389 1.985 -4.484 -1.549
C8 -0.919 2.074 -1.410 -0.283 5.545 -3.890
O9 -0.861 1.347 -0.307 -0.218 -1.181 3.922
H10 -1.879 -0.284 1.140 0.015 4.001 -2.054
H11 -2.334 -1.024 2.571 1.013 0.203 -2.399
H12 -0.474 -2.281 2.685 -0.032 -0.523 -0.203
H13 0.158 -0.634 2.451 -0.808 -1.717 -1.153
H14 -0.159 -2.778 0.171 0.591 0.819 0.463
H15 3.025 -0.286 -0.268 -1.802 0.442 0.033
H16 1.844 0.888 -2.265 0.331 -0.374 0.160
H17 1.743 1.883 -0.820 0.151 -0.395 -0.224
H18 -0.434 -0.010 -1.869 0.186 1.299 0.554
H19 -1.837 2.081 -1.992 -0.121 -0.286 0.106
H20 -0.439 3.133 -1.487 -0.685 -1.712 0.749

## FC(F)(F)OC1C=C1

Energy above the relaxed shape: 0.174 eV

atom x y z Fx Fy Fz
F1 -0.341 -2.284 0.390 0.002 -0.007 0.004
C2 -1.040 -1.161 0.608 -0.004 -0.005 0.001
F3 -0.636 -0.692 1.797 -0.001 -0.001 -0.001
F4 -2.318 -1.484 0.709 0.009 0.002 -0.001
O5 -0.900 -0.268 -0.373 -0.003 0.012 -0.003
C6 0.461 0.130 -0.632 0.007 -0.040 0.054
C7 1.068 1.193 0.188 1.148 0.624 2.524
C8 0.663 1.535 -0.999 0.028 0.102 0.013
H9 1.017 -0.691 -1.063 -0.001 -0.005 -0.005
H10 1.547 1.468 1.231 -1.187 -0.666 -2.587
H11 0.523 2.277 -1.761 0.002 -0.016 0.001

## CC(C)CC(=S)OCc1ccc([N+](=O)[O-])cc1

Energy above the relaxed shape: 2.103 eV

atom x y z Fx Fy Fz
C1 3.625 1.856 -0.751 -0.081 -1.205 -4.280
C2 2.272 1.350 -0.554 -1.127 1.956 6.876
C3 2.247 0.320 0.601 0.900 -3.929 -5.736
C4 1.345 2.548 -0.014 1.691 0.263 1.629
C5 -0.053 2.206 0.327 0.132 -1.337 0.041
S6 -0.693 2.096 1.823 -0.073 0.406 0.122
O7 -0.624 1.740 -0.770 -1.565 0.123 -1.119
C8 -2.014 1.223 -0.734 1.046 1.790 0.983
C9 -1.951 -0.164 -0.311 -0.291 -1.833 0.921
C10 -2.806 -0.658 0.741 2.780 -3.660 -2.739
C11 -2.824 -2.035 1.053 2.169 1.637 -1.279
C12 -1.875 -2.883 0.376 -3.684 0.739 3.169
N13 -1.925 -4.293 0.824 1.082 1.504 -1.889
O14 -1.183 -4.998 0.163 -0.013 -1.350 0.460
O15 -2.657 -4.587 1.732 -0.242 -0.730 0.543
C16 -1.095 -2.438 -0.597 2.271 2.246 -2.521
C17 -1.044 -1.002 -0.939 -1.210 -2.947 0.801
H18 4.232 1.027 -1.186 -0.033 0.735 0.465
H19 3.554 2.637 -1.501 0.422 0.210 -0.266
H20 4.057 2.269 0.069 1.204 0.863 2.612
H21 1.700 1.082 -1.312 -1.581 -1.951 -4.032
H22 1.289 -0.178 0.671 -0.238 0.247 0.619
H23 2.701 0.619 1.452 0.957 1.173 2.782
H24 2.955 -0.580 0.159 -1.466 1.841 1.257
H25 1.780 2.940 0.927 0.006 -0.120 -0.586
H26 1.379 3.331 -0.734 -0.172 0.750 -0.745
H27 -2.388 1.373 -1.725 -0.034 -0.030 -0.597
H28 -2.592 1.821 -0.029 0.090 0.069 -0.093
H29 -3.455 -0.054 1.193 -2.322 2.495 1.760
H30 -3.384 -2.394 1.872 -0.587 -0.409 0.454
H31 -0.482 -3.142 -1.159 -0.036 0.275 0.270
H32 -0.411 -0.701 -1.760 0.003 0.177 0.121

## O=CCc1cccc(CCO)c1

Energy above the relaxed shape: 2.491 eV

atom x y z Fx Fy Fz
O1 -3.253 -1.558 2.206 -1.462 -2.093 10.848
C2 -3.059 -1.283 1.152 0.656 0.875 -11.138
C3 -2.732 0.054 0.572 3.009 0.799 3.805
C4 -1.428 0.067 -0.182 -3.516 -0.047 -2.348
C5 -1.475 0.154 -1.572 0.731 -0.478 -1.294
C6 -0.295 -0.046 -2.340 0.077 1.074 1.634
C7 0.927 -0.173 -1.678 -4.649 0.308 6.654
C8 1.044 -0.230 -0.138 -5.421 -0.433 -5.031
C9 2.269 -0.464 0.586 2.085 1.353 0.306
C10 2.834 0.934 1.097 -2.680 -0.348 -3.182
O11 2.992 1.813 -0.063 -0.514 0.304 -0.373
C12 -0.294 -0.213 0.428 6.057 -0.178 2.938
H13 -3.238 -2.067 0.357 0.400 0.199 -0.145
H14 -2.668 0.713 1.494 0.044 -0.385 -1.051
H15 -3.508 0.395 0.023 -2.478 0.895 -2.005
H16 -2.414 0.275 -2.119 0.238 0.109 0.412
H17 -0.297 0.119 -3.403 -0.120 -0.348 -0.237
H18 1.784 -0.249 -2.088 5.674 -0.480 -3.527
H19 3.035 -0.909 -0.082 -0.421 0.082 0.569
H20 2.097 -1.054 1.469 -0.010 -0.567 0.261
H21 3.743 0.806 1.612 1.137 0.252 0.271
H22 2.050 1.351 1.698 -0.117 0.254 0.805
H23 2.148 2.039 -0.594 1.764 -1.133 1.981
H24 -0.258 -0.334 1.517 -0.483 -0.014 -0.151